Conformers, calculated (gas phase, atoms numbered as in the SMILES, hydrogens last, ±0.004 eV)

C(=N\c1ccc2ccnnc2n1)/C1CCCC1

| conformer | shape | relative energy (eV) |
| --- | --- | --- |
| 1 | C1-N2-C3-C4 -149°; N2-C1-C13-C14 -126° | 0.000 |
| 2 | C1-N2-C3-C4 -145°; N2-C1-C13-C14 -118° | 0.006 |
| 3 | C1-N2-C3-C4 -148°; N2-C1-C13-C14 -129° | 0.007 |
| 4 | C1-N2-C3-C4 145°; N2-C1-C13-C14 -109° | 0.010 |
| 5 | C1-N2-C3-C4 147°; N2-C1-C13-C14 -1° | 0.013 |

C/C=C\OC(C)=O

| conformer | shape | relative energy (eV) |
| --- | --- | --- |
| 1 | C2-C3-O4-C5 -179°; C3-O4-C5-C6 180° | 0.000 |
| 2 | C2-C3-O4-C5 -145°; C3-O4-C5-C6 5° | 0.269 |

C[C@H](O[C@H]1CCc2nncc(S)c2C1)N(C)C1CCCCC1

| conformer | shape | relative energy (eV) |
| --- | --- | --- |
| 1 | C1-C2-O3-C4 138°; C2-O3-C4-C5 63°; C10-C11-S12-H33 165°; C1-C2-N15-C16 -86°; C2-N15-C17-C18 60°; N15 on C17 axial | 0.000 |
| 2 | C1-C2-O3-C4 -177°; C2-O3-C4-C5 -168°; C10-C11-S12-H33 4°; C1-C2-N15-C16 47°; C2-N15-C17-C18 -162° | 0.042 |
| 3 | C1-C2-O3-C4 151°; C2-O3-C4-C5 82°; C10-C11-S12-H33 -5°; C1-C2-N15-C16 -83°; C2-N15-C17-C18 59°; N15 on C17 equatorial | 0.069 |
| 4 | C1-C2-O3-C4 47°; C2-O3-C4-C5 145°; C10-C11-S12-H33 -154°; C1-C2-N15-C16 -78°; C2-N15-C17-C18 134°; N15 on C17 equatorial | 0.085 |
| 5 | C1-C2-O3-C4 116°; C2-O3-C4-C5 159°; C10-C11-S12-H33 -5°; C1-C2-N15-C16 -175°; C2-N15-C17-C18 -83°; N15 on C17 equatorial | 0.111 |

C[C@H](O[C@@H]1CCc2nncc(S)c2C1)N(C)C1CCCCC1

| conformer | shape | relative energy (eV) |
| --- | --- | --- |
| 1 | C1-C2-O3-C4 173°; C2-O3-C4-C5 -76°; C10-C11-S12-H33 1°; C1-C2-N15-C16 -85°; C2-N15-C17-C18 -179°; N15 on C17 equatorial | 0.000 |
| 2 | C1-C2-O3-C4 122°; C2-O3-C4-C5 -79°; C10-C11-S12-H33 0°; C1-C2-N15-C16 60°; C2-N15-C17-C18 -170°; N15 on C17 equatorial | 0.012 |
| 3 | C1-C2-O3-C4 76°; C2-O3-C4-C5 -112°; C10-C11-S12-H33 -165°; C1-C2-N15-C16 55°; C2-N15-C17-C18 -91°; N15 on C17 equatorial | 0.021 |
| 4 | C1-C2-O3-C4 71°; C2-O3-C4-C5 -171°; C10-C11-S12-H33 2°; C1-C2-N15-C16 61°; C2-N15-C17-C18 178°; N15 on C17 equatorial | 0.030 |
| 5 | C1-C2-O3-C4 148°; C2-O3-C4-C5 -171°; C10-C11-S12-H33 -169°; C1-C2-N15-C16 -83°; C2-N15-C17-C18 178°; N15 on C17 equatorial | 0.082 |

CC(=O)C/N=C/OC(F)(F)F

| conformer | shape | relative energy (eV) |
| --- | --- | --- |
| 1 | C1-C2-C4-N5 30°; C2-C4-N5-C6 124°; N5-C6-O7-C8 1°; C6-O7-C8-F9 179° | 0.000 |
| 2 | C1-C2-C4-N5 29°; C2-C4-N5-C6 127°; N5-C6-O7-C8 -180°; C6-O7-C8-F9 -179° | 0.037 |

CC(=O)C/N=C\OC(F)(F)F

| conformer | shape | relative energy (eV) |
| --- | --- | --- |
| 1 | C1-C2-C4-N5 -166°; C2-C4-N5-C6 -76°; N5-C6-O7-C8 180°; C6-O7-C8-F9 179° | 0.000 |
| 2 | C1-C2-C4-N5 -17°; C2-C4-N5-C6 -175°; N5-C6-O7-C8 179°; C6-O7-C8-F9 -61° | 0.012 |